**Computed heats of reaction (gas phase, 298.15 K, ±3 kJ/mol)**

reaction	type	ΔH (kJ/mol)	ΔG (kJ/mol)
OB(O)C1C=C(c2ccncc2)C1 + Cl -> OB(O)C1CC(c2ccncc2)C1Cl	addition of hydrogen chloride to the C=C bond	-67	-21